## Calculated conformers of O=[N+]([O-])[C@@H]1CCC[C@H](F)O1 (gas phase, atoms numbered as in the SMILES, hydrogens last, from a machine-learned potential, ±0.4 kJ/mol)

conformer: shape | energy above the lowest (kJ/mol)
- 1: O1-N2-C4-C5 126° | 0.00
- 2: O1-N2-C4-C5 97°; N2 on C4 equatorial; F9 on C8 equatorial | 2.83
- 3: O1-N2-C4-C5 109° | 8.33
- 4: O1-N2-C4-C5 -151° | 8.61